Bonds broken and formed (calculated, gas phase, 298.15 K, bond dissociation enthalpies in kcal/mol, ±0.5 kcal/mol)

CCC(C)C1CCC1 + water, O -> hydroxycyclobutane, OC1CCC1 + butane, CCCC; broken C-C in CCC(C)C1CCC1 89.0, O-H in water, O 118.6; formed C-O in hydroxycyclobutane, OC1CCC1 97.7, C-H in butane, CCCC 98.7; ΔH 207.6 - 196.4 = 11.2 kcal/mol